**Calculated tautomeric equilibria (isolated molecules, 298.15 K, ±0.3 to 0.8 kcal/mol)**

tautomer A	tautomer B	ΔH (A to B) (kcal/mol)	ΔG (A to B) (kcal/mol)
CSC=CC(=O)CCCO	CSC=CC(O)=CCCO	11.7	11.5
CSC=CC(C)=O	C=C(O)C=CSC	11.2	11.9
CSCC(=O)C=CCC(C)=O	CSC=C(O)CC=CC(C)=O	6.3	5.7
CSCC(=O)C=CCC(C)=O	CSC=C(O)C=CC=C(C)O	9.3	9.0
CSCC(=O)C=CCC(C)=O	C=C(O)C=CC=C(O)CSC	13.3	13.5
CSCC(=O)C=CCC(C)=O	CSCC(=O)CC=CC(C)=O	0.0	-0.8
CSCC(=O)C=CCCl	CSC=C(O)C=CCCl	4.3	4.5
Cc1ccc(C=CC(=O)CC2CC2)cc1	Cc1ccc(C=CC(O)=CC2CC2)cc1	6.5	6.7
Cc1ccc(C=CC(=O)CCC#N)cc1	Cc1ccc(C=CC(O)=CCC#N)cc1	10.6	11.0
Cc1ccc(CC(=O)C=CC(C)(C)C)cc1	Cc1ccc(C=C(O)C=CC(C)(C)C)cc1	5.9	6.1
N#CC=CC(=O)CC(F)F	N#CC=CC(O)=CC(F)F	5.8	6.4
N#CCC(=O)C=CO	N#CCC(O)=CC=O	0.5	0.7
N#CCC(=O)C=CO	N#CC=C(O)C=CO	10.9	10.8
N#CCC(=O)C=CO	N#CC=C(O)CC=O	7.6	7.1
N#CCC(=O)C=CO	N#CCC(=O)CC=O	4.1	3.1
N#CCC=CC(=O)C[N+](=O)[O-]	N#CCC=CC(O)=C=[N+]([O-])O	44.5	45.2
N#CCC=CC(=O)C[N+](=O)[O-]	N#CC=CCC(=O)C[N+](=O)[O-]	-0.3	-0.2
N#CCC=CC(=O)C[N+](=O)[O-]	N#CC=CCC(=O)C=[N+]([O-])O	6.4	7.0
N#CCC=CC(=O)C[N+](=O)[O-]	N#CC=CC=C(O)C[N+](=O)[O-]	-0.4	0.5
N#CCCC(=O)C=CC=O	N#CC=CC(O)=CCC=O	6.1	7.3
N#CCCC(=O)C=CC=O	N#CC=CC(=O)CC=CO	9.6	10.0
N#CCCC(=O)C=CC=O	N#CC=CC(=O)CCC=O	0.5	0.9
N#CCCC(=O)C=CC=O	N#CC=CC(O)=CC=CO	9.9	11.3
N#Cc1ccc(C=CC(=O)Cc2cccs2)cc1	N#Cc1ccc(C=CC(O)=Cc2cccs2)cc1	2.9	3.4